Reaction enthalpies from bond strengths, calculated (gas phase, 298.15 K, bond dissociation enthalpies in kcal/mol, ±0.5 kcal/mol)

CC(C)(C)CN=C=N + OO (hydrogen peroxide) → CC(C)(C)O (tert-butanol) + N=C=NCO: ΔH -54.5 kcal/mol
  broken: C-C in CC(C)(C)CN=C=N 81.1, O-O in OO (hydrogen peroxide) 50.1
  formed: C-O in CC(C)(C)O (tert-butanol) 96.1, C-O in N=C=NCO 89.6

COCN=C=N + S (hydrogen sulfide) → CS (methanethiol) + N=C=NCO: ΔH -5.3 kcal/mol
  broken: C-O in COCN=C=N 82.6, S-H in S (hydrogen sulfide) 90.9
  formed: C-S in CS (methanethiol) 74.4, O-H in N=C=NCO 104.4

Cc1ccc(CN=C=N)cc1 + S (hydrogen sulfide) → CS (methanethiol) + N=C=NCc1ccccc1: ΔH 7.1 kcal/mol
  broken: C-C in Cc1ccc(CN=C=N)cc1 103.5, S-H in S (hydrogen sulfide) 90.9
  formed: C-S in CS (methanethiol) 74.4, C-H in N=C=NCc1ccccc1 112.9